## Vibrations of C=Cc1cc([N+](=O)[O-])on1, C5H4N2O3, calculated (isolated molecules, harmonic)

Harmonic vibrations (cm^-1): 56, 102, 141, 144, 257, 309, 406, 483, 541, 575, 602, 678, 756, 762, 831, 843, 950, 951, 995, 1015, 1020, 1038, 1133, 1307, 1315, 1388, 1425, 1469, 1509, 1603, 1639, 1695, 3160, 3196, 3256, 3300
Zero-point energy: 58.4 kcal/mol
Entropy at 298.15 K (vibrations below 60 cm^-1 counted as 60): 383.9 J/(mol K)
Rotational constants (GHz): 3.717, 0.815, 0.669